## Bond strengths, computed (isolated molecules, 298.15 K, ±2 kJ/mol)

### NC(=O)N1CCOC(C(=O)O)C1

| bond | radicals formed | bond dissociation enthalpy (kJ/mol) |
| --- | --- | --- |
| C-N | [NH2] + O=[C]N1CCOC(C(=O)O)C1 | 403 |
| C-N | N[C]=O + O=C(O)C1C[N]CCO1 | 376 |
| C-C | NC(=O)N1C[CH]OCC1 + O=[C]O | 373 |
| C-O | NC(=O)N1CCOC([C]=O)C1 + [OH] | 458 |
| N-H | [NH]C(=O)N1CCOC(C(=O)O)C1 + [H] | 452 |
| C-H | NC(=O)N1[CH]COC(C(=O)O)C1 + [H] | 401 |
| C-H | NC(=O)N1C[CH]OC(C(=O)O)C1 + [H] | 418 |
| C-H | NC(=O)N1CCO[C](C(=O)O)C1 + [H] | 371 |
| O-H | NC(=O)N1CCOC(C([O])=O)C1 + [H] | 464 |
| C-H | NC(=O)N1[CH]C(C(=O)O)OCC1 + [H] | 396 |

### C=CC=C(C(=C)C)C(=O)C1CC1

| bond | radicals formed | bond dissociation enthalpy (kJ/mol) |
| --- | --- | --- |
| C-C | [CH]=C + [CH]=C(C(=C)C)C(=O)C1CC1 | 486 |
| C-C | C=CC=[C]C(=O)C1CC1 + C=[C]C | 459 |
| C-C | C=[C]C(=CC=C)C(=O)C1CC1 + [CH3] | 348 |
| C-C | C=CC=[C]C(=C)C + O=[C]C1CC1 | 361 |
| C-C | C=CC=C([C]=O)C(=C)C + [CH]1CC1 | 393 |
| C-H | [CH]=CC=C(C(=C)C)C(=O)C1CC1 + [H] | 468 |
| C-H | C=[C]C=C(C(=C)C)C(=O)C1CC1 + [H] | 403 |
| C-H | C=C[C]=C(C(=C)C)C(=O)C1CC1 + [H] | 423 |
| C-H | [CH]=C(C)C(=CC=C)C(=O)C1CC1 + [H] | 468 |
| C-H | [CH2]C(=C)C(=CC=C)C(=O)C1CC1 + [H] | 371 |
| C-H | C=CC=C(C(=C)C)C(=O)[C]1CC1 + [H] | 440 |
| C-H | C=CC=C(C(=C)C)C(=O)C1[CH]C1 + [H] | 457 |